## Reaction energies (calculated, gas phase, 298.15 K, ±1.8 to 4 kJ/mol)

| reaction | type | heat of reaction (kJ/mol) | Gibbs energy of reaction (kJ/mol) | log10 K |
| --- | --- | --- | --- | --- |
| CCCC(=O)c1cccc(SC)c1 + O[N+](=O)[O-] ⇌ CCCC(=O)c1cccc(SC)c1[N+](=O)[O-] + O | nitration of the aromatic ring with nitric acid | -85.8 | -78.1 | 13.7 |
| CCCC(=O)c1cccc(SC)c1 + ClCl ⇌ CCCC(=O)c1cc(Cl)cc(SC)c1 + Cl | chlorination of the aromatic ring | -120.6 | -117.2 | 20.5 |
| BrN1CCOC(Cc2ccccc2)C1 + C ⇌ CC1CN(Br)CCO1 + Cc1ccccc1 | exchange of groups with methane | 9.8 | -4.4 | 0.8 |
| BrN1CCOC(Cc2ccccc2)C1 + ClCl ⇌ Clc1cccc(CC2CN(Br)CCO2)c1 + Cl | chlorination of the aromatic ring | -125.5 | -122.7 | 21.5 |
| OC(=CC1CC1)CC1CCC1 + ClCl ⇌ OC(=CC1CC1)C(Cl)C1CCC1 + Cl | chlorination of a saturated carbon | -124.9 | -122.5 | 21.5 |
| OC(=CC1CC1)CC1CCC1 + [H][H] ⇌ CCCC=C(O)CC1CCC1 | opening of the three-membered ring with hydrogen | -143.6 | -111.9 | 19.6 |
| CS(=O)(=O)CC(B(O)OC#N)c1nsc(C=O)n1 + O ⇌ CS(=O)(=O)CC(B(O)OC#N)c1nsc(C(O)O)n1 | hydration of the carbonyl group | -27.2 | 22.7 | -4.0 |
| CS(=O)(=O)CC(B(O)OC#N)c1nsc(C=O)n1 + ClCl ⇌ CS(=O)(=O)CC(Cl)(B(O)OC#N)c1nsc(C=O)n1 + Cl | chlorination of a saturated carbon | -106.7 | -102.7 | 18.0 |
| CC(C)C(C)O + C ⇌ CC(C)C + CCO | exchange of groups with methane | 24.1 | 17.7 | -3.1 |
| CC(C)C(C)O ⇌ CC=C(C)C + O | loss of water | 36.2 | -13.5 | 2.4 |
| CC=CCCC + Cl ⇌ CCCC(Cl)CC | addition of hydrogen chloride to the C=C bond | -66.4 | -20.3 | 3.5 |
| CC=CCCC + C ⇌ C=CC + CCCC | exchange of groups with methane | 19.9 | 15.0 | -2.6 |
| CS(=O)(=O)N1CCC(CN)C1 + C ⇌ CC1CCN(S(C)(=O)=O)C1 + CN | exchange of groups with methane | 18.6 | 10.7 | -1.9 |
| CS(=O)(=O)N1CCC(CN)C1 + ClCl ⇌ CS(=O)(=O)N1CCC(CN)C1Cl + Cl | chlorination of a saturated carbon | -144.7 | -142.2 | 24.9 |